**Computed electron affinities of radicals (isolated molecules, 298.15 K, machine-learned potential, ±0.5 kcal/mol)**

radical             anion                electron affinity (kcal/mol)
CCNC(=O)[CH]C(N)=O  CCNC(=O)[CH-]C(N)=O  57.3
CC[N]C(=O)CC(N)=O   CC[N-]C(=O)CC(N)=O   75.3
CCNC(=O)CC([NH])=O  CCNC(=O)CC([NH-])=O  80.1